Effects of one substituent (computed, gas phase, 298.15 K, ±0.5 kcal/mol):

Bond dissociation enthalpy

substituent: molecule, product, bond dissociation enthalpy (kcal/mol)
tert-butyl: CC(C)(C)c1cccc(S(=O)(=O)NCC2CC2)c1, CC(C)(C)c1cccc(S(=O)(=O)[N]CC2CC2)c1 + [H], 100.7
hydroxy: O=S(=O)(NCC1CC1)c1cccc(O)c1, O=S(=O)([N]CC1CC1)c1cccc(O)c1 + [H], 101.2
methyl: Cc1cccc(S(=O)(=O)NCC2CC2)c1, Cc1cccc(S(=O)(=O)[N]CC2CC2)c1 + [H], 101.5
acetyl: CC(=O)c1cccc(S(=O)(=O)NCC2CC2)c1, CC(=O)c1cccc(S(=O)(=O)[N]CC2CC2)c1 + [H], 101.6
vinyl: C=Cc1cccc(S(=O)(=O)NCC2CC2)c1, C=Cc1cccc(S(=O)(=O)[N]CC2CC2)c1 + [H], 101.6
H: O=S(=O)(NCC1CC1)c1ccccc1, O=S(=O)([N]CC1CC1)c1ccccc1 + [H], 101.6
isopropyl: CC(C)c1cccc(S(=O)(=O)NCC2CC2)c1, CC(C)c1cccc(S(=O)(=O)[N]CC2CC2)c1 + [H], 101.7
dimethylamino: CN(C)c1cccc(S(=O)(=O)NCC2CC2)c1, CN(C)c1cccc(S(=O)(=O)[N]CC2CC2)c1 + [H], 101.7
ethynyl: C#Cc1cccc(S(=O)(=O)NCC2CC2)c1, C#Cc1cccc(S(=O)(=O)[N]CC2CC2)c1 + [H], 101.7
cyclopropyl: O=S(=O)(NCC1CC1)c1cccc(C2CC2)c1, O=S(=O)([N]CC1CC1)c1cccc(C2CC2)c1 + [H], 101.7
acetamido: CC(=O)Nc1cccc(S(=O)(=O)NCC2CC2)c1, CC(=O)Nc1cccc(S(=O)(=O)[N]CC2CC2)c1 + [H], 101.7
chloro: O=S(=O)(NCC1CC1)c1cccc(Cl)c1, O=S(=O)([N]CC1CC1)c1cccc(Cl)c1 + [H], 101.7
ethyl: CCc1cccc(S(=O)(=O)NCC2CC2)c1, CCc1cccc(S(=O)(=O)[N]CC2CC2)c1 + [H], 101.7
trifluoromethyl: O=S(=O)(NCC1CC1)c1cccc(C(F)(F)F)c1, O=S(=O)([N]CC1CC1)c1cccc(C(F)(F)F)c1 + [H], 101.7
formyl: O=Cc1cccc(S(=O)(=O)NCC2CC2)c1, O=Cc1cccc(S(=O)(=O)[N]CC2CC2)c1 + [H], 101.7
carboxy: O=C(O)c1cccc(S(=O)(=O)NCC2CC2)c1, O=C(O)c1cccc(S(=O)(=O)[N]CC2CC2)c1 + [H], 101.9
amino: Nc1cccc(S(=O)(=O)NCC2CC2)c1, Nc1cccc(S(=O)(=O)[N]CC2CC2)c1 + [H], 102.0
cyano: N#Cc1cccc(S(=O)(=O)NCC2CC2)c1, N#Cc1cccc(S(=O)(=O)[N]CC2CC2)c1 + [H], 102.0
nitro: O=[N+]([O-])c1cccc(S(=O)(=O)NCC2CC2)c1, O=[N+]([O-])c1cccc(S(=O)(=O)[N]CC2CC2)c1 + [H], 102.1
bromo: O=S(=O)(NCC1CC1)c1cccc(Br)c1, O=S(=O)([N]CC1CC1)c1cccc(Br)c1 + [H], 102.1
methylsulfonyl: CS(=O)(=O)c1cccc(S(=O)(=O)NCC2CC2)c1, CS(=O)(=O)c1cccc(S(=O)(=O)[N]CC2CC2)c1 + [H], 102.3
acetoxy: CC(=O)Oc1cccc(S(=O)(=O)NCC2CC2)c1, CC(=O)Oc1cccc(S(=O)(=O)[N]CC2CC2)c1 + [H], 103.0
aminomethyl: NCc1cccc(S(=O)(=O)NCC2CC2)c1, NCc1cccc(S(=O)(=O)[N]CC2CC2)c1 + [H], 103.6
fluoro: O=S(=O)(NCC1CC1)c1cccc(F)c1, O=S(=O)([N]CC1CC1)c1cccc(F)c1 + [H], 103.6
methylthio: CSc1cccc(S(=O)(=O)NCC2CC2)c1, CSc1cccc(S(=O)(=O)[N]CC2CC2)c1 + [H], 103.7
hydroxymethyl: O=S(=O)(NCC1CC1)c1cccc(CO)c1, O=S(=O)([N]CC1CC1)c1cccc(CO)c1 + [H], 103.7
mercapto: O=S(=O)(NCC1CC1)c1cccc(S)c1, O=S(=O)([N]CC1CC1)c1cccc(S)c1 + [H], 103.8
methoxy: COc1cccc(S(=O)(=O)NCC2CC2)c1, COc1cccc(S(=O)(=O)[N]CC2CC2)c1 + [H], 103.8
carbamoyl: NC(=O)c1cccc(S(=O)(=O)NCC2CC2)c1, NC(=O)c1cccc(S(=O)(=O)[N]CC2CC2)c1 + [H], 104.0
methoxycarbonyl: COC(=O)c1cccc(S(=O)(=O)NCC2CC2)c1, COC(=O)c1cccc(S(=O)(=O)[N]CC2CC2)c1 + [H], 104.1

tert-butyl: CSC(=O)CC(=O)C(C)(C)C, [CH2]C(=O)SC + CC(C)(C)[C]=O, 75.1
H: CSC(=O)CC=O, [CH2]C(=O)SC + [CH]=O, 76.7
vinyl: C=CC(=O)CC(=O)SC, C=C[C]=O + [CH2]C(=O)SC, 77.0
isopropenyl: C=C(C)C(=O)CC(=O)SC, C=C(C)[C]=O + [CH2]C(=O)SC, 77.0
methyl: CSC(=O)CC(C)=O, [CH2]C(=O)SC + C[C]=O, 77.1
2-furyl: CSC(=O)CC(=O)c1ccco1, [CH2]C(=O)SC + O=[C]c1ccco1, 78.9
amino: CSC(=O)CC(N)=O, [CH2]C(=O)SC + N[C]=O, 82.9

Proton affinity

substituent: molecule, product, proton affinity (kcal/mol)
cyano: N#CNC(N)=O, N#CNC(N)=[OH+], 190.1
nitro: NC(=O)N[N+](=O)[O-], NC(=[OH+])N[N+](=O)[O-], 193.0
trifluoromethoxy: NC(=O)NOC(F)(F)F, NC(=[OH+])NOC(F)(F)F, 197.1
trifluoromethyl: NC(=O)NC(F)(F)F, NC(=[OH+])NC(F)(F)F, 197.4
difluoromethyl: NC(=O)NC(F)F, NC(=[OH+])NC(F)F, 201.5
cyanomethyl: N#CCNC(N)=O, N#CCNC(N)=[OH+], 203.5
methylsulfonyl: CS(=O)(=O)NC(N)=O, CS(=O)(=O)NC(N)=[OH+], 203.6
bromo: NC(=O)NBr, NC(=[OH+])NBr, 204.4
carboxy: NC(=O)NC(=O)O, NC(=[OH+])NC(=O)O, 205.3
hydroxy: NC(=O)NO, NC(=[OH+])NO, 205.6
fluoromethyl: NC(=O)NCF, NC(=[OH+])NCF, 206.2
4-cyanophenyl: N#Cc1ccc(NC(N)=O)cc1, N#Cc1ccc(NC(N)=[OH+])cc1, 207.6
phenoxy: NC(=O)NOc1ccccc1, NC(=[OH+])NOc1ccccc1, 208.4
mercapto: NC(=O)NS, NC(=[OH+])NS, 208.5
H: NC(N)=O, NC(N)=[OH+], 208.6
4-pyridyl: NC(=O)Nc1ccncc1, NC(=[OH+])Nc1ccncc1, 208.8
propynyl: CC#CNC(N)=O, CC#CNC(N)=[OH+], 209.6
methylthio: CSNC(N)=O, CSNC(N)=[OH+], 210.2
4-(trifluoromethyl)phenyl: NC(=O)Nc1ccc(C(F)(F)F)cc1, NC(=[OH+])Nc1ccc(C(F)(F)F)cc1, 210.3
2-furyl: NC(=O)Nc1ccco1, NC(=[OH+])Nc1ccco1, 211.1
oxiranyl: NC(=O)NC1CO1, NC(=[OH+])NC1CO1, 211.7
methylsulfinyl: CS(=O)NC(N)=O, CS(=O)NC(N)=[OH+], 211.8
carbamoyl: NC(=O)NC(N)=O, NC(=O)NC(N)=[OH+], 211.9
dihydroxyboryl: NC(=O)NB(O)O, NC(=[OH+])NB(O)O, 212.3
methyl: CNC(N)=O, CNC(N)=[OH+], 213.6
4-chlorophenyl: NC(=O)Nc1ccc(Cl)cc1, NC(=[OH+])Nc1ccc(Cl)cc1, 214.1
2-thienyl: NC(=O)Nc1cccs1, NC(=[OH+])Nc1cccs1, 214.5
propargyl: C#CCNC(N)=O, C#CCNC(N)=[OH+], 214.6
acetamido: CC(=O)NNC(N)=O, CC(=O)NNC(N)=[OH+], 214.6
4-fluorophenyl: NC(=O)Nc1ccc(F)cc1, NC(=[OH+])Nc1ccc(F)cc1, 214.9
ethyl: CCNC(N)=O, CCNC(N)=[OH+], 215.2
amino: NNC(N)=O, NNC(N)=[OH+], 216.1
tert-butyl: CC(C)(C)NC(N)=O, CC(C)(C)NC(N)=[OH+], 216.2
trimethylsilyl: C[Si](C)(C)NC(N)=O, C[Si](C)(C)NC(N)=[OH+], 216.5
cyclopropyl: NC(=O)NC1CC1, NC(=[OH+])NC1CC1, 216.9
4-methylphenyl: Cc1ccc(NC(N)=O)cc1, Cc1ccc(NC(N)=[OH+])cc1, 217.8
dimethylphosphino: CP(C)NC(N)=O, CP(C)NC(N)=[OH+], 218.8
4-methoxyphenyl: COc1ccc(NC(N)=O)cc1, COc1ccc(NC(N)=[OH+])cc1, 219.1
benzyl: NC(=O)NCc1ccccc1, NC(=[OH+])NCc1ccccc1, 219.5
aminomethyl: NCNC(N)=O, NCNC(N)=[OH+], 223.1